# Reaction enthalpies from bond strengths, computed (gas phase, 298.15 K, bond dissociation enthalpies in kcal/mol, machine-learned potential, ±0.5 kcal/mol)

CN(CC#N)C(=O)CS + water (O) → O=C(O)CS + CNCC#N
Broken: C-N in CN(CC#N)C(=O)CS 90.8, O-H in water (O) 118.6
Formed: C-O in O=C(O)CS 108.1, N-H in CNCC#N 96.9
ΔH = 209.4 - 205.0 = 4.4 kcal/mol

CN(CC=O)C(=O)CF + hydrogen peroxide (OO) → water (O) + CN(CC(=O)O)C(=O)CF
Broken: H-C in CN(CC=O)C(=O)CF 89.6, O-O in hydrogen peroxide (OO) 50.1
Formed: H-O in water (O) 118.6, C-O in CN(CC(=O)O)C(=O)CF 109.3
ΔH = 139.7 - 227.9 = -88.2 kcal/mol